Computed positions (Å), relaxed molecules. Atoms in the order of the SMILES, hydrogens last

14
C3H8OS2
C -0.471 1.937 1.056
S -0.756 0.191 0.753
O -1.977 0.086 -0.084
C 0.638 -0.030 -0.378
C 0.527 -1.378 -1.069
S 0.746 -2.803 0.030
H -1.251 2.274 1.732
H -0.538 2.471 0.109
H 0.506 2.069 1.517
H 0.581 0.777 -1.112
H 1.557 0.050 0.203
H 1.315 -1.470 -1.815
H -0.431 -1.457 -1.579
H -0.443 -2.717 0.636

SMILES: C[S@@](=O)CCS

---

12
C4H6F2
C 0.879 -1.756 -0.153
C 0.380 -0.429 0.280
F 0.865 -0.074 1.490
C -0.454 0.386 -0.357
C -0.902 1.701 0.169
F -0.556 2.707 -0.733
H 0.519 -1.986 -1.151
H 1.968 -1.760 -0.155
H 0.543 -2.529 0.537
H -0.825 0.070 -1.322
H -1.985 1.739 0.276
H -0.433 1.931 1.121

SMILES: C/C(F)=C/CF